Electron affinities of radicals, computed (isolated molecules, 298.15 K, machine-learned potential, ±0.5 kcal/mol)

radical                    anion                          electron affinity (kcal/mol)
O=C1[CH]C(=O)N(Br)C(=O)N1  O=c1[cH-]c(=O)n(Br)c(=O)[nH]1  84.2
O=C1CC(=O)N(Br)C(=O)[N]1   O=C1CC(=O)N(Br)C(=O)[N-]1      104.2